Conformers (calculated, gas phase, atoms numbered as in the SMILES, hydrogens last, ±0.1 kcal/mol)

CS(=O)(=O)c1cccc(/C=N\O)c1O[C@]12CCC[C@H]1C2:

conformer	shape	ΔE (kcal/mol)
1	C1-S2-C5-C6 121°; C8-C9-C10-N11 41°; C10-N11-O12-H28 177°; C9-C13-O14-C15 59°; C13-O14-C15-C16 -132°	0.00
2	C1-S2-C5-C6 -119°; C8-C9-C10-N11 -35°; C10-N11-O12-H28 -177°; C9-C13-O14-C15 -68°; C13-O14-C15-C16 -26°	0.18
3	C1-S2-C5-C6 119°; C8-C9-C10-N11 41°; C10-N11-O12-H28 177°; C9-C13-O14-C15 71°; C13-O14-C15-C16 30°	0.55
4	C1-S2-C5-C6 -121°; C8-C9-C10-N11 114°; C10-N11-O12-H28 -178°; C9-C13-O14-C15 -58°; C13-O14-C15-C16 133°	2.40

CS(=O)(=O)c1cccc(/C=N\c2cncs2)c1C(F)F:

conformer	shape	ΔE (kcal/mol)
1	C1-S2-C5-C6 -108°; C8-C9-C10-N11 83°; C10-N11-C12-C13 179°; C9-C17-C18-F19 -42°	0.00
2	C1-S2-C5-C6 -108°; C8-C9-C10-N11 -50°; C10-N11-C12-C13 -51°; C9-C17-C18-F19 -41°	1.00
3	C1-S2-C5-C6 106°; C8-C9-C10-N11 -59°; C10-N11-C12-C13 -53°; C9-C17-C18-F19 52°	1.14
4	C1-S2-C5-C6 101°; C8-C9-C10-N11 -64°; C10-N11-C12-C13 -53°; C9-C17-C18-F19 -90°	1.32

CS(=O)(=O)c1cccc(C[C@H]2CSCc3ncoc32)c1:

conformer	shape	ΔE (kcal/mol)
1	C1-S2-C5-C6 -94°; C8-C9-C10-C11 101°; C9-C10-C11-C12 -60°	0.00
2	C1-S2-C5-C6 -91°; C8-C9-C10-C11 -104°; C9-C10-C11-C12 63°	0.53
3	C1-S2-C5-C6 -95°; C8-C9-C10-C11 104°; C9-C10-C11-C12 -63°	0.67
4	C1-S2-C5-C6 88°; C8-C9-C10-C11 -103°; C9-C10-C11-C12 63°	0.85

CS(=O)(=O)c1cccc(CCCc2cnccn2)n1:

conformer	shape	ΔE (kcal/mol)
1	C1-S2-C5-C6 -130°; C8-C9-C10-C11 -70°; C9-C10-C11-C12 -52°; C10-C11-C12-C13 84°; C11-C12-C13-C14 -126°	0.00
2	C1-S2-C5-C6 176°; C8-C9-C10-C11 -133°; C9-C10-C11-C12 68°; C10-C11-C12-C13 -74°; C11-C12-C13-C14 111°	0.05
3	C1-S2-C5-C6 155°; C8-C9-C10-C11 -126°; C9-C10-C11-C12 63°; C10-C11-C12-C13 -78°; C11-C12-C13-C14 -70°	0.30
4	C1-S2-C5-C6 132°; C8-C9-C10-C11 126°; C9-C10-C11-C12 -56°; C10-C11-C12-C13 -56°; C11-C12-C13-C14 119°	0.82
5	C1-S2-C5-C6 -146°; C8-C9-C10-C11 -47°; C9-C10-C11-C12 -73°; C10-C11-C12-C13 64°; C11-C12-C13-C14 80°	1.84

CS(=O)(=O)c1cccc(CN[C@H]2CNC[C@H]3NCCC[C@H]32)c1:

conformer	shape	ΔE (kcal/mol)
1	C1-S2-C5-C6 -89°; C8-C9-C10-N11 44°; C9-C10-N11-C12 67°; C10-N11-C12-C13 58°; N11 on C12 axial; N17 on C16 axial; C20 on C21 equatorial; C15 on C16 equatorial; C12 on C21 axial; hydrogen bond N11-H···N17 2.25 Å	0.00
2	C1-S2-C5-C6 89°; C8-C9-C10-N11 -49°; C9-C10-N11-C12 170°; C10-N11-C12-C13 57°; N11 on C12 axial; N17 on C16 axial; C20 on C21 equatorial; C15 on C16 equatorial; C12 on C21 axial; hydrogen bond N11-H···N17 2.26 Å	0.24
3	C1-S2-C5-C6 -85°; C8-C9-C10-N11 -176°; C9-C10-N11-C12 176°; C10-N11-C12-C13 59°; N11 on C12 axial; N17 on C16 axial; C20 on C21 equatorial; C15 on C16 equatorial; C12 on C21 axial; hydrogen bond N11-H···N17 2.18 Å	0.43
4	C1-S2-C5-C6 -92°; C8-C9-C10-N11 -53°; C9-C10-N11-C12 -64°; C10-N11-C12-C13 -180°; N11 on C12 equatorial; N17 on C16 equatorial; C20 on C21 axial; C15 on C16 axial; C12 on C21 equatorial	1.89
5	C1-S2-C5-C6 92°; C8-C9-C10-N11 71°; C9-C10-N11-C12 171°; C10-N11-C12-C13 79°; N11 on C12 equatorial; N17 on C16 equatorial; C20 on C21 axial; C15 on C16 axial; C12 on C21 equatorial	3.03

CS(=O)(=O)c1cccc(CN[C@H]2CNC[C@@H]3NCCC[C@@H]32)c1:

conformer	shape	ΔE (kcal/mol)
1	C1-S2-C5-C6 92°; C8-C9-C10-N11 -130°; C9-C10-N11-C12 75°; C10-N11-C12-C13 134°; N11 on C12 axial; N17 on C16 equatorial; C20 on C21 axial; C15 on C16 axial; C12 on C21 equatorial	0.00
2	C1-S2-C5-C6 -92°; C8-C9-C10-N11 42°; C9-C10-N11-C12 74°; C10-N11-C12-C13 79°; N11 on C12 axial; N17 on C16 equatorial; C20 on C21 axial; C15 on C16 axial; C12 on C21 equatorial	0.34
3	C1-S2-C5-C6 88°; C8-C9-C10-N11 115°; C9-C10-N11-C12 -56°; C10-N11-C12-C13 126°; N11 on C12 equatorial; N17 on C16 axial; C20 on C21 equatorial; C15 on C16 equatorial; C12 on C21 axial	2.03
4	C1-S2-C5-C6 -88°; C8-C9-C10-N11 -50°; C9-C10-N11-C12 -178°; C10-N11-C12-C13 129°; N11 on C12 equatorial; N17 on C16 axial; C20 on C21 equatorial; C15 on C16 equatorial; C12 on C21 axial	2.40
5	C1-S2-C5-C6 -88°; C8-C9-C10-N11 -50°; C9-C10-N11-C12 178°; C10-N11-C12-C13 139°; N11 on C12 axial; N17 on C16 equatorial; C20 on C21 axial; C15 on C16 axial; C12 on C21 equatorial	2.89